Computed acidities (gas phase, 298.15 K, from a machine-learned potential, ±0.4 kcal/mol)

NCCC(F)CO

ion formed	atom	deprotonation enthalpy (kcal/mol)
NCCC(F)C[O-]	O	369.8

CS(=O)N1CCCO1

ion formed	atom	deprotonation enthalpy (kcal/mol)
[CH2-]S(=O)N1CCCO1	C	373.5

O=CCC=O

ion formed	atom	deprotonation enthalpy (kcal/mol)
O=C[CH-]C=O	C	330.8